Tautomers (calculated, isolated molecules, 298.15 K, ±0.4 to 1 kcal/mol)

tautomer A: tautomer B, ΔH (A to B) (kcal/mol), ΔG (A to B) (kcal/mol)
COC(=O)c1cccc2c(NN)cccc12: COC(=O)c1cccc2c1C=CCC2=NN, 7.6, 7.4
COC(=O)c1cccc2c(NN)cccc12: COC(O)=c1cccc2c1=CC=CC2=NN, 45.6, 45.7
COC(=O)c1cccc2c(NN)cccc12: COC(=O)C1C=CC=C2C1=CC=CC2=NN, 33.2, 33.0
COC(=O)c1cccc2c(NN)cccc12: COC(=O)C1=CC=CC2C(N=N)=CC=CC12, 46.3, 45.9
COC(=O)c1cccnc1NN: COC(=O)C1CC=CN=C1N=N, 36.1, 36.4
COC(=O)c1cccnc1NN: COC(=O)c1ccc[nH]c1=NN, 16.6, 16.3
COC(=O)c1cccnc1NN: COC(O)=C1CC=CN=C1N=N, 47.9, 48.5
COC(=O)c1cn[nH]c1: COC(O)=C1C=NN=C1, 39.0, 39.2
COC(=O)c1cn[nH]c1: COC(=O)C1C=NN=C1, 28.2, 27.9
COC(=O)c1cnc(S(=O)(=O)Nc2nnc(CO)o2)cc1C(=O)O: COC(=O)c1cnc(S(=O)(=O)N=c2[nH]nc(CO)o2)cc1C(=O)O, -2.7, -3.9
COC(=O)c1cnccc1OC(C)C(=O)OC: COC(=O)c1cnccc1OC(C)=C(O)OC, 24.9, 24.3
COC(=O)c1cnncc1OC(=O)c1nn[nH]c1NC(C)=O: C=C(O)N=C1N=NNC1C(=O)Oc1cnncc1C(=O)OC, 53.5, 54.2
COC(=O)c1cnncc1OC(=O)c1nn[nH]c1NC(C)=O: COC(=O)c1cnncc1OC(=O)C1N=NN=C1NC(C)=O, 27.9, 27.4
COC(=O)c1cnncc1OC(=O)c1nn[nH]c1NC(C)=O: COC(=O)c1cnncc1OC(=O)c1nn[nH]c1N=C(C)O, 15.6, 16.2
COC(=O)c1cnncc1OC(=O)c1nn[nH]c1NC(C)=O: COC(=O)c1cnncc1OC(O)=C1N=NN=C1N=C(C)O, 31.5, 32.3
COC(=O)c1n[nH]c(OCC(C#N)CCO)n1: COC(=O)C1N=NC(OCC(C#N)CCO)=N1, 27.8, 26.7
COC(=O)c1n[nH]c(OCC(C#N)CCO)n1: COC(O)=C1N=NC(OCC(C#N)CCO)=N1, 30.7, 30.6
COC(=O)c1n[nH]c(OCC(C#N)CCO)n1: COC(=O)c1nnc(OCC(C#N)CCO)[nH]1, 6.1, 5.3
COC(=O)c1n[nH]c(OCC(C#N)CCO)n1: COC(=O)c1nc(OCC(C#N)CCO)n[nH]1, 2.9, 2.7
COC(=O)c1nc(C(C)C2(C(C)C)CCCCC2F)cnc1N: C=C(C1=CNC(N)=C(C(=O)OC)N1)C1(C(C)C)CCCCC1F, 33.4, 33.3
COC(=O)c1nc(C(C)C2(C(C)C)CCCCC2F)cnc1N: C=C(C1=CNC(=N)C(C(=O)OC)N1)C1(C(C)C)CCCCC1F, 35.7, 35.7
COC(=O)c1nc(C(C)C2(C(C)C)CCCCC2F)cnc1N: COC(=O)C1N=C(C(C)C2(C(C)C)CCCCC2F)C=NC1=N, 33.8, 33.5
COC(=O)c1nc(NC(C)=O)c(Cl)c(O)c1C(F)(F)F: COC(=O)c1[nH]c(=NC(C)=O)c(Cl)c(O)c1C(F)(F)F, 7.3, 7.2
COC(=O)c1nc(NC(C)=O)c(Cl)c(O)c1C(F)(F)F: C=C(O)N=C1NC(C(=O)OC)=C(C(F)(F)F)C(=O)C1Cl, 36.9, 36.8
COC(=O)c1nc(NC(C)=O)c(Cl)c(O)c1C(F)(F)F: C=C(O)N=c1[nH]c(C(=O)OC)c(C(F)(F)F)c(O)c1Cl, 31.4, 31.7
COC(=O)c1nc(NC(C)=O)c(Cl)c(O)c1C(F)(F)F: COC(=O)c1nc(N=C(C)O)c(Cl)c(O)c1C(F)(F)F, 3.7, 3.9
COC(=O)c1nc(NN(C)CO)cnc1OC: COC(=O)c1[nH]c(=NN(C)CO)cnc1OC, 7.6, 7.7
COC(=O)c1nc([Si](C)(C)C)c(C(=O)Nc2cncnn2)[nH]1: COC(=O)c1nc([Si](C)(C)C)c(C(O)=Nc2cncnn2)[nH]1, 3.5, 4.1
COC(=O)c1nc([Si](C)(C)C)c(C(=O)Nc2cncnn2)[nH]1: COC(=O)C1=NC(=C(O)N=c2cncn[nH]2)C([Si](C)(C)C)=N1, 29.0, 29.2
COC(=O)c1nc([Si](C)(C)C)c(C(=O)Nc2cncnn2)[nH]1: COC(O)=C1N=C(C(=O)Nc2cncnn2)C([Si](C)(C)C)=N1, 19.6, 20.0
COC(=O)c1nc([Si](C)(C)C)c(C(=O)Nc2cncnn2)[nH]1: COC(=O)c1nc(C(O)=Nc2cncnn2)c([Si](C)(C)C)[nH]1, 3.9, 4.6